## Conformers of Oc1cnn(CC[C@@H]2C[C@@H]3CCCC[C@@]34CSCC[C@@H]24)n1, computed (isolated molecules, atoms numbered as in the SMILES, hydrogens last, ±0.004 eV)

{"conformer": "1", "shape": "H22-O1-C2-C3 179°; N4-N5-C6-C7 103°; N5-C6-C7-C8 -58°; C6-C7-C8-C9 -61°", "energy_above_the_lowest_ev": 0.000}
{"conformer": "2", "shape": "H22-O1-C2-C3 -179°; N4-N5-C6-C7 125°; N5-C6-C7-C8 -74°; C6-C7-C8-C9 -173°", "energy_above_the_lowest_ev": 0.018}
{"conformer": "3", "shape": "H22-O1-C2-C3 179°; N4-N5-C6-C7 57°; N5-C6-C7-C8 66°; C6-C7-C8-C9 -69°", "energy_above_the_lowest_ev": 0.038}
{"conformer": "4", "shape": "H22-O1-C2-C3 -179°; N4-N5-C6-C7 -119°; N5-C6-C7-C8 68°; C6-C7-C8-C9 54°", "energy_above_the_lowest_ev": 0.051}
{"conformer": "5", "shape": "H22-O1-C2-C3 180°; N4-N5-C6-C7 125°; N5-C6-C7-C8 -69°; C6-C7-C8-C9 62°", "energy_above_the_lowest_ev": 0.055}